Conformers (computed, isolated molecules, atoms numbered as in the SMILES, hydrogens last, ±0.4 kJ/mol):

**CC(=O)Oc1cc(C(C)=O)cc(C2CC2)c1**

conformer  shape                                                                          energy above the lowest (kJ/mol)
1          C1-C2-O4-C5 180°; C2-O4-C5-C6 55°; C6-C7-C8-C9 -3°; C11-C12-C13-C14 36°        0.00
2          C1-C2-O4-C5 178°; C2-O4-C5-C6 54°; C6-C7-C8-C9 -2°; C11-C12-C13-C14 145°       0.64
3          C1-C2-O4-C5 180°; C2-O4-C5-C6 123°; C6-C7-C8-C9 -178°; C11-C12-C13-C14 -131°   4.10
4          C1-C2-O4-C5 -178°; C2-O4-C5-C6 125°; C6-C7-C8-C9 -179°; C11-C12-C13-C14 -123°  4.29
5          C1-C2-O4-C5 179°; C2-O4-C5-C6 56°; C6-C7-C8-C9 -4°; C11-C12-C13-C14 39°        4.90

**CC(=O)Oc1cc(C)cc(C(C)=O)c1**

conformer  shape                                                      energy above the lowest (kJ/mol)
1          C1-C2-O4-C5 -180°; C2-O4-C5-C6 128°; C9-C10-C11-C12 -177°  0.00
2          C1-C2-O4-C5 -178°; C2-O4-C5-C6 -59°; C9-C10-C11-C12 1°     0.51
3          C1-C2-O4-C5 -1°; C2-O4-C5-C6 99°; C9-C10-C11-C12 3°        17.73
4          C1-C2-O4-C5 0°; C2-O4-C5-C6 88°; C9-C10-C11-C12 178°       17.95

**CC(=O)Oc1cc(C)cc(S(C)(=O)=O)c1**

conformer  shape                                                     energy above the lowest (kJ/mol)
1          C1-C2-O4-C5 179°; C2-O4-C5-C6 122°; C9-C10-S11-C12 -95°   0.00
2          C1-C2-O4-C5 179°; C2-O4-C5-C6 63°; C9-C10-S11-C12 -89°    1.37
3          C1-C2-O4-C5 179°; C2-O4-C5-C6 59°; C9-C10-S11-C12 88°     2.23
4          C1-C2-O4-C5 -178°; C2-O4-C5-C6 -56°; C9-C10-S11-C12 -89°  2.36

**CC(=O)Oc1cc(Cl)cc(C(F)(F)F)c1**

conformer  shape                                                    energy above the lowest (kJ/mol)
1          C1-C2-O4-C5 180°; C2-O4-C5-C6 103°; C9-C10-C11-F12 -40°  0.00
2          C1-C2-O4-C5 0°; C2-O4-C5-C6 92°; C9-C10-C11-F12 -151°    18.57

**CC(=O)Oc1cc(O)cc(CN)c1**

conformer  shape                                                                                              energy above the lowest (kJ/mol)
1          C1-C2-O4-C5 -179°; C2-O4-C5-C6 117°; C6-C7-O8-H18 180°; C9-C10-C11-N12 -37°; C10-C11-N12-H22 176°  0.00
2          C1-C2-O4-C5 180°; C2-O4-C5-C6 123°; C6-C7-O8-H18 -179°; C9-C10-C11-N12 34°; C10-C11-N12-H22 -174°  0.17
3          C1-C2-O4-C5 -180°; C2-O4-C5-C6 -121°; C6-C7-O8-H18 180°; C9-C10-C11-N12 93°; C10-C11-N12-H22 58°   1.31
4          C1-C2-O4-C5 179°; C2-O4-C5-C6 87°; C6-C7-O8-H18 -2°; C9-C10-C11-N12 147°; C10-C11-N12-H22 -67°     2.51
5          C1-C2-O4-C5 -180°; C2-O4-C5-C6 -58°; C6-C7-O8-H18 3°; C9-C10-C11-N12 -33°; C10-C11-N12-H22 -67°    2.70

**CC(=O)Oc1cc(S)cc(C2CC2)c1**

conformer  shape                                                                          energy above the lowest (kJ/mol)
1          C1-C2-O4-C5 -179°; C2-O4-C5-C6 -124°; C6-C7-S8-H19 -175°; C9-C10-C11-C12 143°  0.00
2          C1-C2-O4-C5 -179°; C2-O4-C5-C6 64°; C6-C7-S8-H19 -10°; C9-C10-C11-C12 -36°     1.05
3          C1-C2-O4-C5 -177°; C2-O4-C5-C6 -122°; C6-C7-S8-H19 -177°; C9-C10-C11-C12 133°  4.23
4          C1-C2-O4-C5 178°; C2-O4-C5-C6 120°; C6-C7-S8-H19 -178°; C9-C10-C11-C12 121°    4.92
5          C1-C2-O4-C5 -179°; C2-O4-C5-C6 62°; C6-C7-S8-H19 -9°; C9-C10-C11-C12 127°      5.04